Calculated positions (Å), molecules relaxed and distorted. Atoms in the order of the SMILES, hydrogens last

CC(=O)N/C=C\CCc1ccccc1:

Relaxed:
atom x y z
C1 -2.377 1.793 -1.086
C2 -0.985 2.322 -0.852
O3 -0.567 3.319 -1.406
N4 -0.230 1.601 0.039
C5 1.114 1.892 0.263
C6 1.889 1.277 1.164
C7 1.449 0.210 2.123
C8 1.626 -1.222 1.583
C9 0.691 -1.498 0.441
C10 -0.644 -1.825 0.694
C11 -1.551 -1.987 -0.349
C12 -1.133 -1.822 -1.666
C13 0.195 -1.504 -1.930
C14 1.099 -1.346 -0.883
H15 -3.092 2.560 -0.797
H16 -2.499 1.609 -2.152
H17 -2.583 0.875 -0.539
H18 -0.604 0.729 0.376
H19 1.486 2.681 -0.372
H20 2.925 1.584 1.198
H21 0.399 0.353 2.392
H22 2.022 0.308 3.046
H23 1.435 -1.930 2.392
H24 2.660 -1.364 1.262
H25 -0.973 -1.957 1.718
H26 -2.577 -2.248 -0.135
H27 -1.834 -1.943 -2.478
H28 0.528 -1.377 -2.951
H29 2.129 -1.088 -1.094

0.581 eV higher:
atom x y z
C1 -2.393 1.788 -1.069
C2 -0.975 2.322 -0.831
O3 -0.579 3.354 -1.411
N4 -0.222 1.576 0.063
C5 1.100 1.901 0.283
C6 1.908 1.263 1.183
C7 1.489 0.222 2.084
C8 1.645 -1.210 1.601
C9 0.713 -1.524 0.466
C10 -0.637 -1.803 0.660
C11 -1.526 -1.955 -0.383
C12 -1.137 -1.820 -1.675
C13 0.195 -1.508 -1.945
C14 1.102 -1.364 -0.864
H15 -3.106 2.557 -0.803
H16 -2.541 1.610 -2.148
H17 -2.579 0.854 -0.530
H18 -0.588 0.711 0.374
H19 1.489 2.719 -0.364
H20 2.949 1.539 1.193
H21 0.415 0.354 2.388
H22 2.023 0.293 3.072
H23 1.404 -1.957 2.371
H24 2.634 -1.362 1.263
H25 -0.966 -1.974 1.713
H26 -2.592 -2.247 -0.092
H27 -1.819 -1.946 -2.480
H28 0.512 -1.371 -2.904
H29 2.156 -1.079 -1.083

O=C(/C=C/[N+](=O)[O-])CO:

0.498 eV higher:
atom x y z
O1 -1.294 -1.347 0.141
C2 -0.671 -0.595 -0.400
C3 0.388 0.323 0.239
C4 0.555 0.222 1.552
N5 1.535 1.051 2.242
O6 1.612 0.881 3.451
O7 2.198 1.842 1.590
C8 -0.764 -0.339 -1.934
O9 -1.733 -1.184 -2.468
H10 0.981 1.025 -0.331
H11 0.015 -0.442 2.206
H12 -1.013 0.712 -2.117
H13 0.214 -0.519 -2.394
H14 -2.080 -1.699 -1.728

Relaxed:
atom x y z
O1 -1.294 -1.347 0.141
C2 -0.616 -0.530 -0.447
C3 0.388 0.323 0.239
C4 0.555 0.222 1.552
N5 1.535 1.051 2.242
O6 1.612 0.881 3.451
O7 2.198 1.842 1.590
C8 -0.764 -0.339 -1.934
O9 -1.733 -1.184 -2.468
H10 0.981 1.025 -0.331
H11 0.015 -0.442 2.206
H12 -1.013 0.712 -2.117
H13 0.214 -0.519 -2.394
H14 -2.080 -1.699 -1.728

Nc1ccc(COC(=O)O)cc1:

7.595 eV higher:
atom x y z
N1 -0.801 -2.076 3.022
C2 0.030 -1.291 1.861
C3 0.112 0.067 1.783
C4 0.562 0.674 0.748
C5 0.672 -0.056 -0.314
C6 0.990 0.715 -1.727
O7 -0.030 0.983 -2.404
C8 -0.823 1.974 -2.456
O9 -0.851 2.836 -1.471
O10 -2.059 2.080 -3.077
C11 0.435 -1.276 -0.482
C12 0.118 -2.152 0.777
H13 -0.285 -1.586 4.023
H14 -0.232 -3.032 3.078
H15 -0.041 0.493 2.885
H16 0.655 1.718 0.805
H17 1.305 1.778 -1.513
H18 1.849 0.262 -2.345
H19 -2.506 2.736 -2.705
H20 0.452 -1.943 -1.252
H21 0.088 -3.200 0.487

Relaxed:
atom x y z
N1 -0.465 -2.061 3.036
C2 -0.055 -1.367 1.900
C3 0.080 0.022 1.924
C4 0.427 0.717 0.775
C5 0.655 0.045 -0.425
C6 1.014 0.788 -1.672
O7 -0.134 0.971 -2.539
C8 -0.908 1.999 -2.225
O9 -0.717 2.810 -1.355
O10 -1.960 2.005 -3.053
C11 0.521 -1.343 -0.445
C12 0.168 -2.044 0.697
H13 -0.251 -1.602 3.906
H14 -0.199 -3.032 3.054
H15 -0.096 0.558 2.848
H16 0.513 1.793 0.804
H17 1.437 1.763 -1.447
H18 1.705 0.217 -2.285
H19 -2.491 2.764 -2.793
H20 0.692 -1.883 -1.367
H21 0.065 -3.121 0.663

NC(=O)c1cccc([N+](=O)[O-])c1:

0.381 eV higher:
atom x y z
N1 -0.172 2.954 -0.391
C2 0.643 2.198 0.396
O3 1.534 2.681 1.067
C4 0.403 0.719 0.371
C5 0.964 -0.041 1.398
C6 0.789 -1.418 1.431
C7 0.068 -2.059 0.431
C8 -0.470 -1.287 -0.585
N9 -1.223 -1.950 -1.659
O10 -1.296 -3.168 -1.629
O11 -1.734 -1.239 -2.513
C12 -0.321 0.089 -0.637
H13 -0.072 3.950 -0.302
H14 -1.050 2.599 -0.717
H15 1.538 0.472 2.156
H16 1.169 -1.929 2.138
H17 -0.080 -3.127 0.424
H18 -0.740 0.625 -1.475

Relaxed:
atom x y z
N1 -0.172 2.954 -0.391
C2 0.643 2.198 0.396
O3 1.534 2.681 1.067
C4 0.403 0.719 0.371
C5 0.964 -0.041 1.398
C6 0.789 -1.418 1.431
C7 0.068 -2.059 0.431
C8 -0.470 -1.287 -0.585
N9 -1.223 -1.950 -1.659
O10 -1.296 -3.168 -1.629
O11 -1.734 -1.239 -2.513
C12 -0.321 0.089 -0.637
H13 -0.072 3.950 -0.302
H14 -1.050 2.599 -0.717
H15 1.538 0.472 2.156
H16 1.220 -1.998 2.234
H17 -0.080 -3.127 0.424
H18 -0.740 0.625 -1.475

C=CO[C@H](/C=C/CO)C(N)=O:

Relaxed:
atom x y z
C1 1.311 -2.437 -0.093
C2 0.631 -1.992 -1.148
O3 0.277 -0.706 -1.429
C4 0.824 0.313 -0.608
C5 0.062 0.534 0.667
C6 -1.050 -0.115 0.994
C7 -1.831 0.138 2.248
O8 -1.339 1.199 3.037
C9 0.863 1.625 -1.392
N10 0.330 1.584 -2.629
O11 1.348 2.617 -0.884
H12 1.525 -3.492 -0.035
H13 1.643 -1.802 0.711
H14 0.276 -2.652 -1.924
H15 1.867 0.072 -0.382
H16 0.476 1.295 1.316
H17 -1.445 -0.880 0.336
H18 -2.883 0.299 1.985
H19 -1.798 -0.748 2.883
H20 -1.392 2.005 2.520
H21 -0.035 0.726 -2.993
H22 0.337 2.422 -3.180

0.704 eV higher:
atom x y z
C1 1.308 -2.408 -0.123
C2 0.593 -1.989 -1.155
O3 0.257 -0.702 -1.396
C4 0.836 0.335 -0.635
C5 0.077 0.556 0.681
C6 -1.033 -0.107 0.990
C7 -1.856 0.106 2.218
O8 -1.319 1.154 3.074
C9 0.844 1.583 -1.413
N10 0.332 1.590 -2.626
O11 1.307 2.616 -0.856
H12 1.545 -3.517 -0.047
H13 1.655 -1.842 0.709
H14 0.278 -2.680 -1.910
H15 1.827 0.071 -0.396
H16 0.477 1.281 1.248
H17 -1.415 -0.891 0.321
H18 -2.896 0.292 1.983
H19 -1.807 -0.757 2.864
H20 -1.408 2.032 2.488
H21 -0.014 0.741 -2.969
H22 0.365 2.423 -3.191

C=C(C)/C=C\S:

0.152 eV higher:
atom x y z
C1 0.372 0.709 -2.030
C2 0.301 0.318 -0.768
C3 1.454 0.398 0.198
C4 -1.014 -0.217 -0.269
C5 -1.308 -0.708 0.945
S6 -0.378 -0.803 2.430
H7 1.283 1.100 -2.392
H8 -0.462 0.662 -2.683
H9 2.325 0.785 -0.314
H10 1.288 1.021 1.050
H11 1.740 -0.600 0.600
H12 -1.778 -0.203 -1.010
H13 -2.348 -1.010 1.052
H14 -1.325 -1.373 3.142

Relaxed:
atom x y z
C1 0.370 0.715 -2.006
C2 0.276 0.307 -0.731
C3 1.455 0.388 0.195
C4 -1.000 -0.222 -0.258
C5 -1.353 -0.696 0.949
S6 -0.365 -0.834 2.397
H7 1.294 1.113 -2.401
H8 -0.477 0.659 -2.676
H9 2.317 0.799 -0.326
H10 1.238 1.023 1.054
H11 1.725 -0.597 0.577
H12 -1.788 -0.236 -1.002
H13 -2.366 -1.046 1.079
H14 -1.329 -1.374 3.147